## Conformers (calculated, isolated molecules, atoms numbered as in the SMILES, hydrogens last, ±0.4 kJ/mol)

### C=C[C@H](Cc1ccccc1)O/C=C\C

| conformer | shape | relative energy (kJ/mol) |
| --- | --- | --- |
| 1 | C1-C2-C3-C4 -117°; C2-C3-C4-C5 176°; C3-C4-C5-C6 91°; C2-C3-O11-C12 -71°; C3-O11-C12-C13 -156° | 0.00 |
| 2 | C1-C2-C3-C4 -117°; C2-C3-C4-C5 174°; C3-C4-C5-C6 84°; C2-C3-O11-C12 -72°; C3-O11-C12-C13 177° | 0.35 |
| 3 | C1-C2-C3-C4 121°; C2-C3-C4-C5 -62°; C3-C4-C5-C6 -84°; C2-C3-O11-C12 -164°; C3-O11-C12-C13 -157° | 0.81 |
| 4 | C1-C2-C3-C4 -112°; C2-C3-C4-C5 66°; C3-C4-C5-C6 78°; C2-C3-O11-C12 -67°; C3-O11-C12-C13 -173° | 0.85 |
| 5 | C1-C2-C3-C4 -107°; C2-C3-C4-C5 70°; C3-C4-C5-C6 81°; C2-C3-O11-C12 -163°; C3-O11-C12-C13 -156° | 3.34 |

### C=C[C@H](Cc1ccccc1)O/C=C/C(F)(F)F

| conformer | shape | relative energy (kJ/mol) |
| --- | --- | --- |
| 1 | C1-C2-C3-C4 -103°; C2-C3-C4-C5 68°; C3-C4-C5-C6 -99°; C2-C3-O11-C12 -75°; C3-O11-C12-C13 1° | 0.00 |
| 2 | C1-C2-C3-C4 -110°; C2-C3-C4-C5 176°; C3-C4-C5-C6 -89°; C2-C3-O11-C12 -78°; C3-O11-C12-C13 2° | 0.54 |
| 3 | C1-C2-C3-C4 119°; C2-C3-C4-C5 68°; C3-C4-C5-C6 -98°; C2-C3-O11-C12 -157°; C3-O11-C12-C13 1° | 2.94 |
| 4 | C1-C2-C3-C4 -117°; C2-C3-C4-C5 68°; C3-C4-C5-C6 -99°; C2-C3-O11-C12 -68°; C3-O11-C12-C13 178° | 3.00 |
| 5 | C1-C2-C3-C4 111°; C2-C3-C4-C5 -58°; C3-C4-C5-C6 -81°; C2-C3-O11-C12 -78°; C3-O11-C12-C13 5° | 4.01 |

### C=C[C@H](Cc1ccccc1)O/C=C\C(F)(F)F

| conformer | shape | relative energy (kJ/mol) |
| --- | --- | --- |
| 1 | C1-C2-C3-C4 113°; C2-C3-C4-C5 171°; C3-C4-C5-C6 -97°; C2-C3-O11-C12 -83°; C3-O11-C12-C13 171° | 0.00 |
| 2 | C1-C2-C3-C4 -121°; C2-C3-C4-C5 175°; C3-C4-C5-C6 -94°; C2-C3-O11-C12 -73°; C3-O11-C12-C13 -179° | 3.40 |
| 3 | C1-C2-C3-C4 121°; C2-C3-C4-C5 179°; C3-C4-C5-C6 -86°; C2-C3-O11-C12 -136°; C3-O11-C12-C13 -167° | 3.97 |
| 4 | C1-C2-C3-C4 -118°; C2-C3-C4-C5 65°; C3-C4-C5-C6 79°; C2-C3-O11-C12 -66°; C3-O11-C12-C13 178° | 3.98 |
| 5 | C1-C2-C3-C4 -116°; C2-C3-C4-C5 -53°; C3-C4-C5-C6 100°; C2-C3-O11-C12 -64°; C3-O11-C12-C13 -179° | 4.54 |

### C=C[C@H](Cc1ccccc1)O/C=C/C1CC1

| conformer | shape | relative energy (kJ/mol) |
| --- | --- | --- |
| 1 | C1-C2-C3-C4 -103°; C2-C3-C4-C5 -55°; C3-C4-C5-C6 -80°; C2-C3-O11-C12 -73°; C3-O11-C12-C13 -1° | 0.00 |
| 2 | C1-C2-C3-C4 -101°; C2-C3-C4-C5 70°; C3-C4-C5-C6 -99°; C2-C3-O11-C12 -75°; C3-O11-C12-C13 0° | 0.19 |
| 3 | C1-C2-C3-C4 -108°; C2-C3-C4-C5 174°; C3-C4-C5-C6 -91°; C2-C3-O11-C12 -78°; C3-O11-C12-C13 2° | 0.65 |
| 4 | C1-C2-C3-C4 -104°; C2-C3-C4-C5 -57°; C3-C4-C5-C6 -85°; C2-C3-O11-C12 -74°; C3-O11-C12-C13 -1° | 2.00 |
| 5 | C1-C2-C3-C4 -115°; C2-C3-C4-C5 -54°; C3-C4-C5-C6 -78°; C2-C3-O11-C12 -66°; C3-O11-C12-C13 175° | 3.28 |

### C=C[C@H](Cc1ccccc1)O/C=C/C=O

| conformer | shape | relative energy (kJ/mol) |
| --- | --- | --- |
| 1 | C1-C2-C3-C4 112°; C2-C3-C4-C5 172°; C3-C4-C5-C6 -92°; C2-C3-O11-C12 -82°; C3-O11-C12-C13 6° | 0.00 |
| 2 | C1-C2-C3-C4 -108°; C2-C3-C4-C5 71°; C3-C4-C5-C6 -97°; C2-C3-O11-C12 -158°; C3-O11-C12-C13 1° | 0.64 |
| 3 | C1-C2-C3-C4 -114°; C2-C3-C4-C5 179°; C3-C4-C5-C6 96°; C2-C3-O11-C12 -146°; C3-O11-C12-C13 -178° | 2.84 |
| 4 | C1-C2-C3-C4 120°; C2-C3-C4-C5 177°; C3-C4-C5-C6 -83°; C2-C3-O11-C12 -137°; C3-O11-C12-C13 -4° | 3.48 |
| 5 | C1-C2-C3-C4 -10°; C2-C3-C4-C5 178°; C3-C4-C5-C6 -79°; C2-C3-O11-C12 -82°; C3-O11-C12-C13 2° | 5.05 |

### C=C[C@H](Cc1ccccc1)O/C=C/CC(C)=O

| conformer | shape | relative energy (kJ/mol) |
| --- | --- | --- |
| 1 | C1-C2-C3-C4 -110°; C2-C3-C4-C5 175°; C3-C4-C5-C6 -88°; C2-C3-O11-C12 -76°; C3-O11-C12-C13 -2° | 0.00 |
| 2 | C1-C2-C3-C4 122°; C2-C3-C4-C5 172°; C3-C4-C5-C6 -78°; C2-C3-O11-C12 -155°; C3-O11-C12-C13 -161° | 0.19 |
| 3 | C1-C2-C3-C4 -109°; C2-C3-C4-C5 175°; C3-C4-C5-C6 -90°; C2-C3-O11-C12 -76°; C3-O11-C12-C13 -1° | 1.05 |
| 4 | C1-C2-C3-C4 -110°; C2-C3-C4-C5 177°; C3-C4-C5-C6 -83°; C2-C3-O11-C12 -151°; C3-O11-C12-C13 -165° | 2.23 |